Calculated enthalpies of isomers (isolated molecules, 298.15 K)

C8H14N2O2S (±0.6 kcal/mol):

| isomer | ΔH relative to the lowest isomer listed (kcal/mol) |
| --- | --- |
| CC(C)(C)c1cc(S(C)(=O)=O)n[nH]1 | 43.1 |
| CC(C)(C)c1cc(S(C)(=O)=O)[nH]n1 | 42.8 |
| CC(C)(C)c1c[nH]c(S(C)(=O)=O)n1 | 30.4 |
| CC(C)(C)c1nc(S(C)(=O)=O)c[nH]1 | 28.2 |
| CS[C@H]1CCN(NC(C)=O)C(=O)C1 | 27.3 |
| NC(=O)[C@H]1CCS[C@H](C(N)=O)CC1 | 0.0 |

C6H12O3S (±0.2 kcal/mol):

| isomer | ΔH relative to the lowest isomer listed (kcal/mol) |
| --- | --- |
| CC(=O)O[C@H](C)C[S@](C)=O | 0.0 |
| CC(=O)O[C@H](C)C[S@@](C)=O | 0.0 |

C8H11BN2O7S (±0.3 kcal/mol):

| isomer | ΔH relative to the lowest isomer listed (kcal/mol) |
| --- | --- |
| COC(=O)OB(O)c1nnoc1/C=C(/C)S(C)(=O)=O | 4.7 |
| COC(=O)OB(O)c1nnoc1/C=C(\C)S(C)(=O)=O | 0.0 |

C6H8F3NO (±0.2 kcal/mol):

| isomer | ΔH relative to the lowest isomer listed (kcal/mol) |
| --- | --- |
| NC/C=C\[C@H](C=O)C(F)(F)F | 0.9 |
| NC/C=C/[C@H](C=O)C(F)(F)F | 0.0 |

C8H15N (±0.19 kcal/mol):

| isomer | ΔH relative to the lowest isomer listed (kcal/mol) |
| --- | --- |
| C=CC/N=C\CC(C)C | 3.4 |
| C=CC/N=C/CC(C)C | 0.0 |

C13H16NOP (±0.7 kcal/mol):

| isomer | ΔH relative to the lowest isomer listed (kcal/mol) |
| --- | --- |
| Cc1c(NO)ccc2c(P(C)C)cccc12 | 25.8 |
| CP(C)CCOc1cccc2ccncc12 | 2.0 |
| C[P@](CCCO)c1nccc2ccccc12 | 0.0 |

C9H20O3Si (±0.6 kcal/mol):

| isomer | ΔH relative to the lowest isomer listed (kcal/mol) |
| --- | --- |
| COC(C[Si](C)(C)C)(OC)[C@H]1CO1 | 48.5 |
| CC(=O)CCOCOC[Si](C)(C)C | 22.8 |
| CO[C@](O)(CCC(C)=O)[Si](C)(C)C | 11.6 |
| C[Si](C)(C)[C@H](O)CC(=O)CCCO | 9.9 |
| CC(=O)CC[C@H](O)[C@@H](O)[Si](C)(C)C | 4.5 |
| COC[C@H](C[Si](C)(C)C)OC(C)=O | 4.1 |
| CO[C@](O)(CC(C)=O)C[Si](C)(C)C | 3.4 |
| C[Si](C)(C)CC(=O)C[C@H](O)CCO | 0.0 |

C7H13NO2S (±0.2 kcal/mol):

| isomer | ΔH relative to the lowest isomer listed (kcal/mol) |
| --- | --- |
| CC(=O)N[C@H]1CCC[C@@H](S)O1 | 0.2 |
| CC(=O)N[C@H]1CCC[C@H](S)O1 | 0.0 |